Calculated geometry (gas phase, Å, at the energy minimum)

CS[C@H]1CCC[C@@]1(C)NC(=O)[C@@H](CO)c1nnnc(F)c1O, C13H19FN4O3S

Rotational constants (GHz): 0.499, 0.155, 0.134

41
CS[C@H]1CCC[C@@]1(C)NC(=O)[C@@H](CO)c1nnnc(F)c1O C13H19FN4O3S
C -1.053 -3.146 -0.761
S 0.048 -2.502 -2.035
C 1.505 -2.099 -1.055
C 2.710 -1.894 -1.978
C 3.667 -1.078 -1.120
C 2.742 -0.047 -0.479
C 1.454 -0.827 -0.129
C 1.451 -1.257 1.336
N 0.257 -0.038 -0.412
C 0.035 1.170 0.090
O 0.836 1.763 0.830
C -1.276 1.866 -0.279
C -2.056 1.256 -1.443
O -2.484 -0.069 -1.198
C -2.130 2.043 0.959
N -3.317 1.417 0.978
N -4.167 1.573 1.966
N -3.879 2.393 2.966
C -2.726 3.012 2.985
F -2.508 3.821 4.003
C -1.735 2.862 2.016
O -0.573 3.486 2.124
H -1.956 -3.473 -1.270
H -1.323 -2.379 -0.040
H -0.595 -3.995 -0.258
H 1.698 -2.958 -0.409
H 2.410 -1.310 -2.852
H 3.114 -2.841 -2.330
H 4.472 -0.619 -1.691
H 4.122 -1.714 -0.358
H 3.160 0.448 0.394
H 2.501 0.724 -1.212
H 0.603 -1.910 1.544
H 2.367 -1.806 1.559
H 1.402 -0.386 1.985
H -0.474 -0.469 -0.971
H -0.963 2.871 -0.585
H -2.905 1.905 -1.668
H -1.415 1.221 -2.323
H -3.118 0.010 -0.470
H 0.099 2.976 1.589

CCc1ncc(COC#Cc2nsnc2C(=O)OC)cc1[N+](=O)[O-], C14H12N4O5S

Rotational constants (GHz): 0.306, 0.148, 0.129

36
CCc1ncc(COC#Cc2nsnc2C(=O)OC)cc1[N+](=O)[O-] C14H12N4O5S
C -3.618 -2.713 -0.222
C -3.045 -2.153 -1.524
C -2.375 -0.831 -1.292
N -3.198 0.228 -1.241
C -2.689 1.437 -1.032
C -1.327 1.702 -0.894
C -0.839 3.086 -0.616
O -0.891 3.379 0.813
C -0.031 2.702 1.507
C 0.780 2.070 2.137
C 1.725 1.335 2.896
N 1.687 1.338 4.227
S 2.895 0.388 4.743
N 3.509 -0.070 3.320
C 2.784 0.517 2.381
C 3.086 0.323 0.939
O 2.555 0.966 0.063
O 3.992 -0.623 0.736
C 4.306 -0.858 -0.647
C -0.456 0.628 -0.971
C -1.001 -0.634 -1.143
N -0.059 -1.756 -1.165
O -0.401 -2.800 -0.631
O 1.024 -1.563 -1.700
H -4.148 -3.644 -0.413
H -2.822 -2.911 0.493
H -4.316 -2.003 0.216
H -2.357 -2.868 -1.967
H -3.854 -1.967 -2.228
H -3.405 2.249 -0.980
H -1.484 3.839 -1.058
H 0.188 3.224 -0.952
H 4.726 0.041 -1.089
H 5.033 -1.660 -0.639
H 3.410 -1.150 -1.188
H 0.615 0.752 -0.878

C/C(=C\CC#N)c1ccc(C#N)cc1, C12H10N2

Rotational constants (GHz): 2.305, 0.279, 0.265

24
C/C(=C\CC#N)c1ccc(C#N)cc1 C12H10N2
C 0.233 -1.726 1.375
C 0.662 -0.672 0.394
C 1.951 -0.389 0.157
C 3.112 -1.107 0.803
C 3.198 -0.831 2.240
N 3.233 -0.614 3.375
C -0.405 0.106 -0.276
C -1.620 0.342 0.376
C -2.620 1.091 -0.225
C -2.426 1.606 -1.506
C -3.460 2.376 -2.133
N -4.297 2.999 -2.636
C -1.227 1.362 -2.180
C -0.233 0.617 -1.567
H -0.631 -2.273 1.003
H -0.041 -1.275 2.331
H 1.030 -2.438 1.578
H 2.204 0.429 -0.503
H 3.030 -2.187 0.676
H 4.049 -0.801 0.342
H -1.783 -0.048 1.370
H -3.550 1.280 0.292
H -1.088 1.746 -3.180
H 0.679 0.408 -2.107

CC(C)c1cc2ccc(N)cc2o1, C11H13NO

Rotational constants (GHz): 2.150, 0.433, 0.390

26
CC(C)c1cc2ccc(N)cc2o1 C11H13NO
C 1.549 -2.180 2.130
C 0.327 -2.388 1.234
C -0.938 -2.565 2.073
C 0.176 -1.268 0.265
C 0.194 -1.212 -1.086
C -0.015 0.169 -1.443
C -0.106 0.908 -2.624
C -0.326 2.273 -2.544
C -0.455 2.930 -1.306
N -0.742 4.301 -1.280
C -0.364 2.209 -0.118
C -0.147 0.847 -0.230
O -0.031 -0.019 0.816
H 1.670 -3.026 2.805
H 2.457 -2.076 1.538
H 1.428 -1.279 2.729
H 0.480 -3.286 0.632
H -1.810 -2.726 1.441
H -0.831 -3.419 2.741
H -1.116 -1.678 2.680
H 0.338 -2.051 -1.744
H -0.010 0.430 -3.589
H -0.409 2.857 -3.451
H -0.398 4.800 -2.084
H -0.457 4.760 -0.430
H -0.465 2.688 0.846

COC(=O)[C@H]1C[C@@H](OC)CCC1=O, C9H14O4

Rotational constants (GHz): 0.928, 0.877, 0.595

27
COC(=O)[C@H]1C[C@@H](OC)CCC1=O C9H14O4
C -0.888 -3.029 -0.908
O -1.243 -1.747 -0.376
C -0.503 -1.353 0.665
O 0.365 -2.023 1.162
C -0.923 0.007 1.192
C 0.315 0.872 1.462
C 0.924 1.396 0.164
O 1.348 0.338 -0.682
C 2.565 -0.257 -0.273
C -0.099 2.199 -0.622
C -1.329 1.352 -0.960
C -1.911 0.727 0.283
O -3.078 0.826 0.587
H -1.569 -3.199 -1.733
H 0.142 -3.015 -1.253
H -1.003 -3.797 -0.148
H -1.445 -0.193 2.129
H 1.037 0.286 2.029
H 0.029 1.725 2.079
H 1.785 2.031 0.402
H 2.842 -0.967 -1.047
H 2.458 -0.792 0.671
H 3.350 0.499 -0.182
H -0.394 3.066 -0.028
H 0.360 2.566 -1.539
H -1.028 0.543 -1.627
H -2.105 1.939 -1.445

O=C[C@H](CCl)Cc1ccncc1, C9H10ClNO

Rotational constants (GHz): 1.129, 0.601, 0.455

22
O=C[C@H](CCl)Cc1ccncc1 C9H10ClNO
O -0.391 2.330 1.740
C -1.210 1.576 1.276
C -1.170 0.073 1.420
C 0.049 -0.342 2.216
Cl 0.011 -2.093 2.574
C -1.282 -0.594 0.035
C -0.087 -0.341 -0.841
C 0.021 0.815 -1.610
C 1.162 1.018 -2.377
N 2.185 0.163 -2.428
C 2.075 -0.945 -1.691
C 0.976 -1.239 -0.892
H -2.073 1.963 0.702
H -2.073 -0.201 1.977
H 0.968 -0.146 1.670
H 0.089 0.176 3.168
H -2.183 -0.221 -0.456
H -1.412 -1.665 0.184
H -0.772 1.550 -1.626
H 1.258 1.911 -2.982
H 2.909 -1.634 -1.742
H 0.951 -2.154 -0.316